**Molecules in contact, computed (gas phase, best geometry found, against the relaxed molecules far apart, machine-learned potential, ±0.1 kcal/mol)**

| pair | binding energy (kcal/mol) | closest contact |
| --- | --- | --- |
| O=c1cccc[nH]1 with N#N | 1.6 | H···N 2.39 Å |
| [C-]#[N+]CC(=C)C with C#C | 2.9 | H···C 2.79 Å |
| C=C(C)S with CF | 3.4 | H···F 2.36 Å |
| CN with CN(C)C | 4.7 | H···N 2.21 Å |
| O=C1C[C@@H](Cl)N1 with C#C | 4.9 | O···H 2.30 Å |
| c1cnc[nH]1 with NN | 8.2 | H···N 1.99 Å |